Bond strengths of CCc1cc(O)n[nH]1, computed (gas phase, 298.15 K, ±0.5 kcal/mol)

| bond | radicals formed | bond dissociation enthalpy (kcal/mol) |
| --- | --- | --- |
| C-H | CCc1[c]c(O)n[nH]1 + hydrogen atom ([H]) | 121.7 |
| C-O | CCc1c[c]n[nH]1 + hydroxyl radical ([OH]) | 117.3 |
| C-C | ethyl radical ([CH2]C) + Oc1c[c][nH]n1 | 109.8 |
| C-H | [CH2]Cc1cc(O)n[nH]1 + hydrogen atom ([H]) | 102.6 |
| N-H | CCC1=CC(O)=N[N]1 + hydrogen atom ([H]) | 96.5 |
| C-H | C[CH]c1cc(O)n[nH]1 + hydrogen atom ([H]) | 87.1 |
| O-H | CCc1cc([O])n[nH]1 + hydrogen atom ([H]) | 87.1 |
| C-C | methyl radical ([CH3]) + [CH2]c1cc(O)n[nH]1 | 77.3 |